Isomers (calculated, gas phase, 298.15 K)

C9H10O4S (±0.6 kcal/mol):

isomer: ΔH relative to the lowest isomer listed (kcal/mol)
- O=C(O)CCOC(=O)Cc1cccs1: 0.0
- O=C(Cc1cccs1)C[C@@H](O)C(=O)O: 8.2
- CS(=O)(=O)[C@@H](C(=O)O)c1ccccc1: 9.2
- CC(=O)Oc1cccc(S(C)(=O)=O)c1: 16.7
- CC(=O)c1ccc(OS(C)(=O)=O)cc1: 19.5
- CS(=O)(=O)c1cccc(C(=O)CO)c1: 26.2

C14H12N6O (±0.3 kcal/mol):

- C=C[C@@H](/N=C/c1cccc2ncccc12)Oc1nnn[nH]1: 0.0
- C=C[C@@H](/N=C\c1cccc2ncccc12)Oc1nnn[nH]1: 3.5

C6H6N2O5S (±0.6 kcal/mol):

- COC(=O)CSc1noc(C(=O)O)n1: 0.0
- CCc1sc([N+](=O)[O-])c(O)c1[N+](=O)[O-]: 109.1

C4H7BrO3 (±0.4 kcal/mol):

- O=C(O)C[C@@H](O)CBr: 0.0
- CC(=O)CC(O)(O)Br: 6.0
- CC(=O)C(O)(O)CBr: 11.2
- C[C@@H](O)C(=O)OCBr: 13.4
- O=C(CCO)OCBr: 14.4
- COCOC(=O)CBr: 24.2
- COC(=O)COCBr: 24.5
- COCC(=O)OCBr: 29.8

C4H11BN2O2 (±0.19 kcal/mol):

- CN(/C=C\N)CB(O)O: 0.0
- CN(/C=C/N)CB(O)O: 3.0

C12H12OS (±0.6 kcal/mol):

- CCOc1cc(S)c2ccccc2c1: 0.0
- COCc1ccc(-c2cccs2)cc1: 15.1